# Conformers of C#C[C@H]1CSSC[C@H]([C@@H](OC2CCCC2)S(=O)(=O)NC(F)(F)F)C1, calculated (isolated molecules, atoms numbered as in the SMILES, hydrogens last, ±0.4 kJ/mol)

conformer: shape | relative energy (kJ/mol)
1: C7-C8-C9-O10 -34°; C8-C9-O10-C11 -145°; C9-O10-C11-C12 -171°; C8-C9-S16-O17 -173°; C9-S16-N19-C20 112° | 0.00
2: C7-C8-C9-O10 49°; C8-C9-O10-C11 -143°; C9-O10-C11-C12 -167°; C8-C9-S16-O17 -171°; C9-S16-N19-C20 117° | 3.90
3: C7-C8-C9-O10 56°; C8-C9-O10-C11 -147°; C9-O10-C11-C12 -167°; C8-C9-S16-O17 -25°; C9-S16-N19-C20 93° | 7.23
4: C7-C8-C9-O10 174°; C8-C9-O10-C11 -123°; C9-O10-C11-C12 -178°; C8-C9-S16-O17 68°; C9-S16-N19-C20 111° | 9.82
5: C7-C8-C9-O10 177°; C8-C9-O10-C11 -68°; C9-O10-C11-C12 -62°; C8-C9-S16-O17 70°; C9-S16-N19-C20 -78° | 14.08